Geometry (calculated, gas phase, Å, at the energy minimum)

29
C9H16F3N
C 0.8711 0.2289 -0.0812
H 0.6714 -0.4062 1.9690
C -1.5906 0.7329 -0.1867
H -0.0105 2.4802 1.2705
H 1.0506 1.1832 -0.5896
F -3.3067 -0.8936 -0.0601
H 2.8189 -2.5159 -0.1954
F -2.9598 0.0269 -1.9765
H 1.0915 -2.5594 -0.5670
C 0.8579 0.5178 1.4153
C 1.8715 -2.0070 -0.0238
N 1.9995 -0.6250 -0.4520
F -3.9059 1.1469 -0.4007
C -1.6029 1.0368 1.3097
H 2.4341 0.4644 -2.1800
H -2.3709 1.7750 1.5375
C 2.2899 -0.5704 -1.8725
C -2.9415 0.2512 -0.6547
H -0.7280 -1.2219 -0.0191
H -1.8583 0.1226 1.8513
H 1.6528 -2.0588 1.0401
H -0.5048 -0.4843 -1.6024
H 1.8412 0.8822 1.7122
H 3.2124 -1.1157 -2.0676
C -0.2316 1.5274 1.7604
C -0.5029 -0.2834 -0.5310
H -1.4082 1.6590 -0.7398
H 1.5025 -1.0139 -2.4996
H -0.2427 1.7198 2.8334
SMILES: CN(C)[C@@H]1CCC[C@H](C(F)(F)F)C1

30
C9H18N2O
H 0.8593 -1.2292 2.3207
C -1.0411 -0.0586 0.6862
H -0.9071 2.0755 0.4542
N 0.0281 1.1480 -1.1910
H 1.5459 2.1945 0.8782
H -1.8890 1.8874 -1.7625
C -0.9887 -2.5270 0.9417
C -0.2026 -1.3206 0.4719
H -0.9201 1.1348 -3.0436
H 2.7591 0.1314 1.5397
H -1.2637 0.0278 1.7510
O -1.3692 -2.6503 2.0913
H 1.7869 2.3008 -1.1656
C 1.8726 0.0514 0.9088
H 2.2137 0.0019 -0.1274
C -1.1845 1.0713 -1.9898
H -1.7326 -4.3013 0.2702
H 0.0257 -1.4125 -0.5930
C 1.1080 -1.2217 1.2569
H -2.0003 -0.1452 0.1772
H -1.6965 0.1254 -1.8330
C -0.2790 1.1912 0.2447
C 0.7950 2.3102 -1.6092
C 0.9915 1.2822 1.0920
H 0.6789 1.3507 2.1370
H 0.3017 3.2579 -1.3400
H 0.9153 2.2853 -2.6906
H -0.8709 -3.3989 -0.9298
H 1.7253 -2.1016 1.0645
N -1.2618 -3.4607 -0.0106
SMILES: CN(C)[C@@H]1CCC[C@@H](C(N)=O)C1

31
C9H20N2
N -3.0077 0.2238 2.3462
H 0.4296 -2.6305 -0.5790
H 1.1245 2.4188 0.0004
H -1.1548 -0.3643 3.0642
N 0.0195 -1.0595 -1.9065
H -0.2982 -1.2104 0.8508
C 0.1259 -0.0071 -0.8922
H 2.5410 1.7886 0.8206
H -3.4497 1.0033 1.8760
H 1.5050 -0.3721 -3.2878
H 0.2097 -1.3732 -3.9541
C -1.5923 0.5016 2.5602
H -1.7192 -0.6068 0.0010
H -3.1249 -0.5798 1.7439
H -0.3203 0.8818 -1.3532
C 0.7176 -2.2873 -1.5701
H 1.8122 -2.1863 -1.5981
H 1.1136 0.3965 2.2837
H -0.1286 0.2953 -3.4870
H -1.5205 1.3359 3.2611
H 2.0172 -0.4964 0.0215
H -1.2207 1.6846 0.8199
H 0.6302 2.0813 2.3985
C 0.4308 -0.5998 -3.2191
C -0.7561 0.8256 1.3227
C 0.6616 1.2230 1.7238
C 1.5495 0.3636 -0.4665
H 0.4365 -3.0586 -2.2860
C -0.7158 -0.3384 0.3356
H 2.1579 0.6097 -1.3389
C 1.5264 1.5369 0.5083
SMILES: CN(C)[C@@H]1CCC[C@H](CN)C1

27
C8H17NO
H -1.5959 -1.1523 -0.5703
H -1.9971 0.8044 0.8327
H 1.0535 2.9131 0.4982
C 0.3381 -2.2887 0.8775
H -0.6746 2.8438 0.1633
H -1.5511 1.0869 -1.4969
C 0.5105 1.5504 -1.0973
C 0.7846 -1.9939 -1.4292
H 0.2917 2.4837 2.8136
H 1.0826 -1.2873 -2.1993
C -1.0713 0.2435 0.9805
H -1.2498 -0.4385 1.8091
H -0.5543 -2.9230 0.7542
C -0.5985 0.5560 -1.4237
H -0.4323 0.0907 -2.3938
H 0.9552 0.6719 1.5132
H -0.0645 -2.5854 -1.8082
H 1.4642 1.0220 -1.0448
C 0.0241 1.2243 1.3510
H 0.2838 -1.8050 1.8490
H 1.6202 -2.6698 -1.2586
C 0.2337 2.2389 0.2371
H 1.2152 -2.9327 0.8759
O -0.3855 1.8523 2.5633
N 0.4697 -1.3069 -0.1872
H 0.5935 2.2950 -1.8898
C -0.7454 -0.4935 -0.3196
SMILES: CN(C)[C@@H]1CCC[C@@H](O)C1

27
C8H17NO
H 1.5287 -0.7579 -2.2005
C 1.0403 -0.6439 0.5033
H -1.5009 1.1543 -0.9945
H -2.8221 1.0839 0.8576
H 2.4662 0.9168 0.1429
H 0.1972 1.2542 -2.8127
C 0.5116 1.0999 -1.7803
C -0.6297 0.4980 -0.9648
O 3.3068 -0.9060 -0.3497
C 1.7480 0.2084 -1.7387
H -1.6968 1.6750 2.0977
H -0.9251 -0.4543 -1.4138
C -0.1874 0.2615 0.4829
H -1.1590 -2.2118 0.7065
C 2.1776 -0.0420 -0.3082
H 1.3500 -0.8007 1.5392
H 0.8066 -1.6209 0.0735
C -1.8872 -1.4411 0.9487
H 3.5533 -1.1157 0.5534
C -2.2007 0.7881 1.7158
H -2.8664 0.4130 2.4925
H 0.1184 1.2308 0.8933
N -1.2199 -0.2317 1.3964
H 0.7606 2.0862 -1.3776
H -2.5312 -1.2830 0.0716
H -2.5136 -1.8148 1.7579
H 2.5746 0.6538 -2.2924
SMILES: CN(C)[C@@H]1CCC[C@H](O)C1

32
C8H18NO4P
H -0.0814 -0.9814 -2.7099
H 2.5860 1.1643 -0.7540
O 0.0066 -0.6109 2.2193
C 0.5084 1.1641 -1.2467
O 1.4966 0.8781 0.9139
H -2.3389 2.1724 -0.1163
H -3.3007 -0.1944 -0.6077
H -0.8071 2.2203 0.7952
H 0.3532 -1.9213 0.1673
H 0.7875 1.2140 -2.3021
H 0.3352 2.1887 -0.9236
C -0.7635 0.3132 -1.1766
H -1.3005 -1.7270 -1.7112
C 1.6979 0.5909 -0.4874
H -2.3650 -1.5648 0.0320
C 0.6913 -1.7359 -0.8519
C -2.6014 -0.5147 0.1747
H 0.9381 -2.7114 -1.2721
C 1.9479 -0.8685 -0.8488
C -0.4185 -1.0906 -1.6753
H 2.4517 0.8952 3.7294
H -1.4994 0.7590 -1.8644
P 1.4784 -0.1153 2.1489
O 2.5261 -1.1297 2.1669
O 1.5667 0.9068 3.3569
N -1.3810 0.2944 0.1703
C -1.7131 1.6498 0.6176
H 2.7081 -1.2865 -0.1929
H -0.5239 -0.2860 1.4124
H 2.3580 -0.8475 -1.8632
H -2.2568 1.5837 1.5572
H -3.0868 -0.4092 1.1420
SMILES: CN(C)[C@@H]1CCC[C@H](OP(=O)(O)O)C1